Reaction energies, calculated (isolated molecules, 298.15 K, ±3 kJ/mol):

reaction	ΔH (kJ/mol)
CC(=O)Nc1ncc(C)cn1 + NC=O → CC(=O)Nc1ncc(C(N)=O)cn1 + C	-31
O=Cc1cnc(NC(=O)CCl)nc1 + Cl → CC(=O)Nc1ncc(C=O)cn1 + ClCl	98